Acidities of O=CC1CCCCC1C(F)(F)F (computed, gas phase, 298.15 K, machine-learned potential, ±0.02 eV)

| ion formed | atom | deprotonation enthalpy (eV) |
| --- | --- | --- |
| O=C[C-]1CCCCC1C(F)(F)F | C | 15.331 |